## Conformers (computed, isolated molecules, atoms numbered as in the SMILES, hydrogens last, from a machine-learned potential, ±0.4 kJ/mol)

### C[P@](CC(N)=O)n1cc2c(n1)[C@@H]1NCCCC[C@H]1O2

{"conformer": "1", "shape": "C1-P2-C3-C4 -13°; P2-C3-C4-N5 -80°; C3-C4-N5-H25 21°; C1-P2-N7-C8 -124°; hydrogen bond N5-H···N11 2.04 Å", "relative_energy_kj_per_mol": 0.0}
{"conformer": "2", "shape": "C1-P2-C3-C4 -12°; P2-C3-C4-N5 -83°; C3-C4-N5-H25 172°; C1-P2-N7-C8 -111°; hydrogen bond N5-H···N11 2.03 Å", "relative_energy_kj_per_mol": 0.6}
{"conformer": "3", "shape": "C1-P2-C3-C4 -12°; P2-C3-C4-N5 -82°; C3-C4-N5-H25 20°; C1-P2-N7-C8 -119°; hydrogen bond N5-H···N11 2.04 Å", "relative_energy_kj_per_mol": 3.2}
{"conformer": "4", "shape": "C1-P2-C3-C4 81°; P2-C3-C4-N5 112°; C3-C4-N5-H25 -175°; C1-P2-N7-C8 -130°", "relative_energy_kj_per_mol": 14.7}
{"conformer": "5", "shape": "C1-P2-C3-C4 75°; P2-C3-C4-N5 174°; C3-C4-N5-H25 176°; C1-P2-N7-C8 -123°", "relative_energy_kj_per_mol": 16.1}

### C[P@](CC(N)=O)n1cc2c(n1)[C@@H]1NCCCC[C@@H]1O2

{"conformer": "1", "shape": "C1-P2-C3-C4 -12°; P2-C3-C4-N5 -82°; C3-C4-N5-H25 20°; C1-P2-N7-C8 -116°; hydrogen bond N5-H···N11 2.03 Å", "relative_energy_kj_per_mol": 0.0}
{"conformer": "2", "shape": "C1-P2-C3-C4 -169°; P2-C3-C4-N5 90°; C3-C4-N5-H25 -14°; C1-P2-N7-C8 -125°; hydrogen bond N5-H···N11 2.27 Å", "relative_energy_kj_per_mol": 3.7}
{"conformer": "3", "shape": "C1-P2-C3-C4 -48°; P2-C3-C4-N5 -94°; C3-C4-N5-H25 16°; C1-P2-N7-C8 -30°; hydrogen bond N5-H···N11 2.27 Å", "relative_energy_kj_per_mol": 8.7}
{"conformer": "4", "shape": "C1-P2-C3-C4 -171°; P2-C3-C4-N5 88°; C3-C4-N5-H25 -13°; C1-P2-N7-C8 -124°", "relative_energy_kj_per_mol": 10.9}

### C[P@](C[C@H](N)C(=O)S(C)(=O)=O)c1cnns1

{"conformer": "1", "shape": "C1-P2-C3-C4 -174°; P2-C3-C4-N5 -160°; C3-C4-N5-H23 178°; C3-C4-C6-O7 39°; C4-C6-S8-C9 176°", "relative_energy_kj_per_mol": 0.0}
{"conformer": "2", "shape": "C1-P2-C3-C4 93°; P2-C3-C4-N5 -62°; C3-C4-N5-H23 169°; C3-C4-C6-O7 93°; C4-C6-S8-C9 175°", "relative_energy_kj_per_mol": 9.9}
{"conformer": "3", "shape": "C1-P2-C3-C4 73°; P2-C3-C4-N5 179°; C3-C4-N5-H23 174°; C3-C4-C6-O7 57°; C4-C6-S8-C9 176°", "relative_energy_kj_per_mol": 9.9}
{"conformer": "4", "shape": "C1-P2-C3-C4 -180°; P2-C3-C4-N5 -161°; C3-C4-N5-H23 174°; C3-C4-C6-O7 62°; C4-C6-S8-C9 167°", "relative_energy_kj_per_mol": 11.2}
{"conformer": "5", "shape": "C1-P2-C3-C4 -64°; P2-C3-C4-N5 -89°; C3-C4-N5-H23 -74°; C3-C4-C6-O7 96°; C4-C6-S8-C9 179°", "relative_energy_kj_per_mol": 11.4}